# Conformers, computed (gas phase, atoms numbered as in the SMILES, hydrogens last, machine-learned potential, ±0.1 kcal/mol)

## ClCNCOc1cnnnc1

| conformer | shape | ΔE (kcal/mol) |
| --- | --- | --- |
| 1 | Cl1-C2-N3-C4 65°; C2-N3-C4-O5 74°; N3-C4-O5-C6 70°; C4-O5-C6-C7 178° | 0.00 |
| 2 | Cl1-C2-N3-C4 -78°; C2-N3-C4-O5 62°; N3-C4-O5-C6 68°; C4-O5-C6-C7 -169° | 0.39 |
| 3 | Cl1-C2-N3-C4 -62°; C2-N3-C4-O5 -161°; N3-C4-O5-C6 69°; C4-O5-C6-C7 2° | 0.62 |
| 4 | Cl1-C2-N3-C4 74°; C2-N3-C4-O5 -76°; N3-C4-O5-C6 177°; C4-O5-C6-C7 2° | 1.08 |
| 5 | Cl1-C2-N3-C4 -64°; C2-N3-C4-O5 -78°; N3-C4-O5-C6 176°; C4-O5-C6-C7 -177° | 1.41 |

## CN(C)[C@@](O)(C#N)Cc1ccc([N+](=O)[O-])cc1

| conformer | shape | ΔE (kcal/mol) |
| --- | --- | --- |
| 1 | C1-N2-C4-O5 177°; N2-C4-O5-H24 178°; N2-C4-C8-C9 170°; C4-C8-C9-C10 89°; C11-C12-N13-O14 -178° | 0.00 |
| 2 | C1-N2-C4-O5 -177°; N2-C4-O5-H24 -60°; N2-C4-C8-C9 67°; C4-C8-C9-C10 93°; C11-C12-N13-O14 178° | 0.01 |
| 3 | C1-N2-C4-O5 -169°; N2-C4-O5-H24 51°; N2-C4-C8-C9 -174°; C4-C8-C9-C10 95°; C11-C12-N13-O14 180° | 0.17 |
| 4 | C1-N2-C4-O5 66°; N2-C4-O5-H24 46°; N2-C4-C8-C9 -60°; C4-C8-C9-C10 107°; C11-C12-N13-O14 179° | 0.90 |
| 5 | C1-N2-C4-O5 -71°; N2-C4-O5-H24 66°; N2-C4-C8-C9 -61°; C4-C8-C9-C10 -95°; C11-C12-N13-O14 -1° | 0.97 |

## NC[C@@H](CC[N+](=O)[O-])C[N+](=O)[O-]

| conformer | shape | ΔE (kcal/mol) |
| --- | --- | --- |
| 1 | H13-N1-C2-C3 89°; N1-C2-C3-C4 -178°; C2-C3-C4-C5 -180°; C3-C4-C5-N6 55°; C4-C5-N6-O7 74° | 0.00 |
| 2 | H13-N1-C2-C3 -153°; N1-C2-C3-C4 -175°; C2-C3-C4-C5 -59°; C3-C4-C5-N6 -56°; C4-C5-N6-O7 113° | 1.23 |
| 3 | H13-N1-C2-C3 -90°; N1-C2-C3-C4 -71°; C2-C3-C4-C5 59°; C3-C4-C5-N6 -82°; C4-C5-N6-O7 166° | 2.00 |
| 4 | H13-N1-C2-C3 53°; N1-C2-C3-C4 63°; C2-C3-C4-C5 -178°; C3-C4-C5-N6 55°; C4-C5-N6-O7 -104° | 2.40 |
| 5 | H13-N1-C2-C3 179°; N1-C2-C3-C4 60°; C2-C3-C4-C5 -77°; C3-C4-C5-N6 -57°; C4-C5-N6-O7 102° | 2.41 |

## C#CCC(=O)OC(=O)CNC(C)=O

| conformer | shape | ΔE (kcal/mol) |
| --- | --- | --- |
| 1 | C2-C3-C4-O5 118°; C3-C4-O6-C7 172°; C4-O6-C7-O8 133°; O6-C7-C9-N10 -21°; C7-C9-N10-C11 -72° | 0.00 |
| 2 | C2-C3-C4-O5 -141°; C3-C4-O6-C7 43°; C4-O6-C7-O8 18°; O6-C7-C9-N10 -174°; C7-C9-N10-C11 84° | 0.25 |
| 3 | C2-C3-C4-O5 -15°; C3-C4-O6-C7 38°; C4-O6-C7-O8 23°; O6-C7-C9-N10 34°; C7-C9-N10-C11 51° | 0.28 |
| 4 | C2-C3-C4-O5 -123°; C3-C4-O6-C7 -151°; C4-O6-C7-O8 22°; O6-C7-C9-N10 -174°; C7-C9-N10-C11 169° | 0.70 |
| 5 | C2-C3-C4-O5 0°; C3-C4-O6-C7 169°; C4-O6-C7-O8 149°; O6-C7-C9-N10 -152°; C7-C9-N10-C11 67° | 0.79 |